# Electron affinities of radicals (calculated, isolated molecules, 298.15 K, machine-learned potential, ±2 kJ/mol)

radical: anion, electron affinity (kJ/mol)
[CH2]C(=O)CCN(C=O)CBr: [CH2-]C(=O)CCN(C=O)CBr, 247.1
CC(=O)[CH]CN(C=O)CBr: CC(=O)[CH-]CN(C=O)CBr, 245.9